Calculated proton affinities of CN(C)c1nnc[nH]1 (isolated molecules, 298.15 K, from a machine-learned potential, ±1.9 kJ/mol)

ion formed,atom,proton affinity (kJ/mol)
CN(C)c1[nH]cn[nH+]1,N,974.0
CN(C)c1n[nH+]c[nH]1,N,962.3
C[NH+](C)c1nnc[nH]1,N,869.4